Conformers, computed (gas phase, atoms numbered as in the SMILES, hydrogens last, ±0.1 kcal/mol):

C=CCNC(=O)[C@@H](N)C(=O)OC:

conformer: shape, energy above the lowest (kcal/mol)
- 1: C1-C2-C3-N4 120°; C2-C3-N4-C5 111°; C3-N4-C5-O6 3°; N4-C5-C7-N8 20°; C5-C7-N8-H20 -157°; hydrogen bond N4-H···N8 2.14 Å, 0.00
- 2: C1-C2-C3-N4 -120°; C2-C3-N4-C5 -109°; C3-N4-C5-O6 -5°; N4-C5-C7-N8 180°; C5-C7-N8-H20 99°; hydrogen bond N8-H···O10 2.24 Å; hydrogen bond N8-H···O6 2.18 Å, 0.97
- 3: C1-C2-C3-N4 -121°; C2-C3-N4-C5 -99°; C3-N4-C5-O6 -4°; N4-C5-C7-N8 -176°; C5-C7-N8-H20 85°; hydrogen bond N4-H···O10 2.12 Å, 1.05
- 4: C1-C2-C3-N4 119°; C2-C3-N4-C5 142°; C3-N4-C5-O6 -1°; N4-C5-C7-N8 -173°; C5-C7-N8-H20 87°; hydrogen bond N4-H···O10 2.11 Å, 1.21
- 5: C1-C2-C3-N4 121°; C2-C3-N4-C5 138°; C3-N4-C5-O6 -3°; N4-C5-C7-N8 -27°; C5-C7-N8-H20 -97°; hydrogen bond N4-H···N8 2.17 Å, 1.27

C=CCNC(=O)[C@@H](N)C(C)(C)C:

- 1: C1-C2-C3-N4 121°; C2-C3-N4-C5 87°; C3-N4-C5-O6 6°; N4-C5-C7-N8 -21°; C5-C7-N8-H20 179°, 0.00
- 2: C1-C2-C3-N4 113°; C2-C3-N4-C5 -88°; C3-N4-C5-O6 -2°; N4-C5-C7-N8 -24°; C5-C7-N8-H20 177°, 1.05
- 3: C1-C2-C3-N4 120°; C2-C3-N4-C5 147°; C3-N4-C5-O6 -7°; N4-C5-C7-N8 138°; C5-C7-N8-H20 42°, 1.14
- 4: C1-C2-C3-N4 121°; C2-C3-N4-C5 115°; C3-N4-C5-O6 -1°; N4-C5-C7-N8 135°; C5-C7-N8-H20 43°, 1.21

C=CCNC(=O)[C@@H](N)C(F)(F)F:

- 1: C1-C2-C3-N4 122°; C2-C3-N4-C5 102°; C3-N4-C5-O6 3°; N4-C5-C7-N8 23°; C5-C7-N8-H20 -167°, 0.00
- 2: C1-C2-C3-N4 -5°; C2-C3-N4-C5 107°; C3-N4-C5-O6 3°; N4-C5-C7-N8 -24°; C5-C7-N8-H20 -69°, 0.24
- 3: C1-C2-C3-N4 119°; C2-C3-N4-C5 152°; C3-N4-C5-O6 -6°; N4-C5-C7-N8 156°; C5-C7-N8-H20 158°, 0.34
- 4: C1-C2-C3-N4 -123°; C2-C3-N4-C5 -91°; C3-N4-C5-O6 -7°; N4-C5-C7-N8 -173°; C5-C7-N8-H20 -15°; hydrogen bond N8-H···O6 2.07 Å, 0.55
- 5: C1-C2-C3-N4 -7°; C2-C3-N4-C5 105°; C3-N4-C5-O6 -1°; N4-C5-C7-N8 153°; C5-C7-N8-H20 38°, 0.55

C=CCNC(=O)[C@@H](N)C1CC1:

- 1: C1-C2-C3-N4 -121°; C2-C3-N4-C5 -112°; C3-N4-C5-O6 -3°; N4-C5-C7-N8 -26°; C5-C7-N8-H19 -77°, 0.00
- 2: C1-C2-C3-N4 -2°; C2-C3-N4-C5 122°; C3-N4-C5-O6 2°; N4-C5-C7-N8 -15°; C5-C7-N8-H19 -88°; hydrogen bond N4-H···N8 2.11 Å, 1.05
- 3: C1-C2-C3-N4 4°; C2-C3-N4-C5 -111°; C3-N4-C5-O6 -3°; N4-C5-C7-N8 -20°; C5-C7-N8-H19 -87°; hydrogen bond N4-H···N8 2.13 Å, 1.20
- 4: C1-C2-C3-N4 122°; C2-C3-N4-C5 95°; C3-N4-C5-O6 3°; N4-C5-C7-N8 23°; C5-C7-N8-H19 -167°, 1.42
- 5: C1-C2-C3-N4 -120°; C2-C3-N4-C5 -134°; C3-N4-C5-O6 3°; N4-C5-C7-N8 -20°; C5-C7-N8-H19 175°, 1.63

C=CCNC(=O)[C@@H](N)[C@@H]1CO1:

- 1: C1-C2-C3-N4 -4°; C2-C3-N4-C5 99°; C3-N4-C5-O6 5°; N4-C5-C7-N8 -12°; C5-C7-N8-H19 -83°; hydrogen bond N8-H···O11 2.26 Å, 0.00
- 2: C1-C2-C3-N4 120°; C2-C3-N4-C5 98°; C3-N4-C5-O6 5°; N4-C5-C7-N8 -11°; C5-C7-N8-H19 -84°; hydrogen bond N8-H···O11 2.24 Å, 0.14
- 3: C1-C2-C3-N4 121°; C2-C3-N4-C5 103°; C3-N4-C5-O6 3°; N4-C5-C7-N8 -163°; C5-C7-N8-H19 -22°; hydrogen bond N4-H···O11 2.07 Å; hydrogen bond N8-H···O6 2.12 Å, 1.16
- 4: C1-C2-C3-N4 121°; C2-C3-N4-C5 109°; C3-N4-C5-O6 0°; N4-C5-C7-N8 -176°; C5-C7-N8-H19 54°; hydrogen bond N4-H···O11 2.12 Å, 1.97

C=CCNC(=O)[C@@H](N)C=C:

- 1: C1-C2-C3-N4 -119°; C2-C3-N4-C5 -106°; C3-N4-C5-O6 -4°; N4-C5-C7-N8 9°; C5-C7-N8-H18 -157°, 0.00
- 2: C1-C2-C3-N4 122°; C2-C3-N4-C5 99°; C3-N4-C5-O6 5°; N4-C5-C7-N8 -23°; C5-C7-N8-H18 -73°, 0.65
- 3: C1-C2-C3-N4 121°; C2-C3-N4-C5 135°; C3-N4-C5-O6 -1°; N4-C5-C7-N8 -23°; C5-C7-N8-H18 -75°, 0.77
- 4: C1-C2-C3-N4 4°; C2-C3-N4-C5 -112°; C3-N4-C5-O6 -2°; N4-C5-C7-N8 -27°; C5-C7-N8-H18 167°, 0.80
- 5: C1-C2-C3-N4 -6°; C2-C3-N4-C5 104°; C3-N4-C5-O6 5°; N4-C5-C7-N8 -152°; C5-C7-N8-H18 -34°, 1.02